## Bond lengths and angles (calculated, isolated molecules, atoms numbered as in the SMILES, hydrogens last)

### CN(/C=C/N)CC1CCC1

bond: length (Å)
- C1-N2: 1.444
- N2-C3: 1.399
- C3=C4: 1.340
- C4-N5: 1.416
- N2-C6: 1.455
- C6-C7: 1.517
- C7-C8: 1.548
- C8-C9: 1.543
- C9-C10: 1.544
- C10-C7: 1.545

angle: value (degrees)
- C1-N2-C3: 115.9
- C1-N2-C6: 115.1
- C3-N2-C6: 114.2
- N2-C3-C4: 126.5
- C3-C4-N5: 123.9
- N2-C6-C7: 116.3
- C6-C7-C8: 120.3
- C6-C7-C10: 117.1
- C8-C7-C10: 87.9
- C7-C8-C9: 88.3
- C8-C9-C10: 88.1
- C9-C10-C7: 88.4

### CN(/C=C\N)CC1CCC1

bond: length (Å)
- C1-N2: 1.460
- N2-C3: 1.425
- C3=C4: 1.337
- C4-N5: 1.393
- N2-C6: 1.456
- C6-C7: 1.508
- C7-C8: 1.545
- C8-C9: 1.545
- C9-C10: 1.545
- C10-C7: 1.543

angle: value (degrees)
- C1-N2-C3: 111.4
- C1-N2-C6: 111.3
- C3-N2-C6: 111.9
- N2-C3-C4: 120.4
- C3-C4-N5: 123.1
- N2-C6-C7: 111.9
- C6-C7-C8: 118.3
- C6-C7-C10: 118.5
- C8-C7-C10: 88.3
- C7-C8-C9: 88.1
- C8-C9-C10: 88.2
- C9-C10-C7: 88.2

### O=C(CO)Cc1cccs1

bond: length (Å)
- O1=C2: 1.212
- C2-C3: 1.510
- C3-O4: 1.396
- C2-C5: 1.512
- C5-C6: 1.503
- C6:C7: 1.368
- C7:C8: 1.421
- C8:C9: 1.366
- C9:S10: 1.711
- S10:C6: 1.717

angle: value (degrees)
- O1-C2-C3: 120.0
- O1-C2-C5: 122.3
- C3-C2-C5: 117.7
- C2-C3-O4: 111.5
- C2-C5-C6: 109.0
- C5-C6-C7: 127.5
- C5-C6-S10: 121.4
- C7-C6-S10: 111.0
- C6-C7-C8: 112.7
- C7-C8-C9: 112.5
- C8-C9-S10: 111.4
- C9-S10-C6: 92.4

### ON[C@H]1S[C@@]2(O)N[C@H](C(F)F)[C@H]2[C@H]1OCCS

bond: length (Å)
- O1-N2: 1.439
- N2-C3: 1.465
- C3-S4: 1.798
- S4-C5: 1.829
- C5-O6: 1.387
- C5-N7: 1.453
- N7-C8: 1.474
- C8-C9: 1.508
- C9-F10: 1.362
- C9-F11: 1.357
- C8-C12: 1.546
- C12-C13: 1.524
- C13-O14: 1.418
- O14-C15: 1.420
- C15-C16: 1.516
- C16-S17: 1.812
- C13-C3: 1.535
- C12-C5: 1.552

angle: value (degrees)
- O1-N2-C3: 107.9
- N2-C3-S4: 110.9
- N2-C3-C13: 111.1
- S4-C3-C13: 105.2
- C3-S4-C5: 93.8
- S4-C5-O6: 105.9
- S4-C5-N7: 118.7
- S4-C5-C12: 108.0
- O6-C5-N7: 113.0
- O6-C5-C12: 121.0
- N7-C5-C12: 90.4
- C5-N7-C8: 92.7
- N7-C8-C9: 111.8
- N7-C8-C12: 89.8

### CN[C@H]1S[C@H](Oc2cccs2)CCC[C@H]1/N=C\c1ccccc1

bond: length (Å)
- C1-N2: 1.458
- N2-C3: 1.445
- C3-S4: 1.826
- S4-C5: 1.822
- C5-O6: 1.419
- O6-C7: 1.355
- C7:C8: 1.365
- C8:C9: 1.428
- C9:C10: 1.361
- C10:S11: 1.720
- C5-C12: 1.513
- C12-C13: 1.528
- C13-C14: 1.535
- C14-C15: 1.536
- C15-N16: 1.458
- N16=C17: 1.275
- C17-C18: 1.483
- C18:C19: 1.398
- C19:C20: 1.388
- C20:C21: 1.391
- C21:C22: 1.390
- C22:C23: 1.390
- C15-C3: 1.537
- C23:C18: 1.398
- S11:C7: 1.725

angle: value (degrees)
- C1-N2-C3: 112.3
- N2-C3-S4: 112.1
- N2-C3-C15: 111.6
- S4-C3-C15: 112.6
- C3-S4-C5: 99.1
- S4-C5-O6: 109.2
- S4-C5-C12: 114.2
- O6-C5-C12: 106.3
- C5-O6-C7: 116.5
- O6-C7-C8: 131.3
- O6-C7-S11: 116.1
- C8-C7-S11: 112.6
- C7-C8-C9: 111.2
- C8-C9-C10: 113.4

### CN[C@H]1S[C@H](Oc2cccs2)CCC[C@@H]1/N=C/c1ccccc1

bond: length (Å)
- C1-N2: 1.458
- N2-C3: 1.441
- C3-S4: 1.850
- S4-C5: 1.825
- C5-O6: 1.437
- O6-C7: 1.356
- C7:C8: 1.363
- C8:C9: 1.423
- C9:C10: 1.363
- C10:S11: 1.719
- C5-C12: 1.519
- C12-C13: 1.528
- C13-C14: 1.528
- C14-C15: 1.524
- C15-N16: 1.454
- N16=C17: 1.272
- C17-C18: 1.469
- C18:C19: 1.398
- C19:C20: 1.386
- C20:C21: 1.395
- C21:C22: 1.389
- C22:C23: 1.391
- C15-C3: 1.545
- C23:C18: 1.394
- S11:C7: 1.740

angle: value (degrees)
- C1-N2-C3: 116.7
- N2-C3-S4: 111.5
- N2-C3-C15: 110.5
- S4-C3-C15: 113.9
- C3-S4-C5: 102.7
- S4-C5-O6: 110.7
- S4-C5-C12: 115.6
- O6-C5-C12: 111.2
- C5-O6-C7: 117.1
- O6-C7-C8: 125.2
- O6-C7-S11: 123.0
- C8-C7-S11: 111.6
- C7-C8-C9: 112.4
- C8-C9-C10: 112.7